Conformers (calculated, isolated molecules, atoms numbered as in the SMILES, hydrogens last, ±0.4 kJ/mol)

C#C[C@]12CCN[C@H]1CC[C@H](N[C@H]1CCN[C@@H](C(F)(F)F)C1)N2:

conformer: shape | energy above the lowest (kJ/mol)
1: C9-C10-N11-C12 171°; C10-N11-C12-C13 171°; N15-C16-C17-F18 65° | 0.0
2: C9-C10-N11-C12 78°; C10-N11-C12-C13 68°; N15-C16-C17-F18 -175° | 8.5
3: C9-C10-N11-C12 -66°; C10-N11-C12-C13 146°; N15-C16-C17-F18 -61° | 13.4
4: C9-C10-N11-C12 86°; C10-N11-C12-C13 177°; N15-C16-C17-F18 -60° | 13.7
5: C9-C10-N11-C12 156°; C10-N11-C12-C13 79°; N15-C16-C17-F18 -62° | 19.7

C#C[C@]12CCN[C@H]1CC[C@@H](N[C@@H]1CCN[C@H](C(F)(F)F)C1)N2:

1: C9-C10-N11-C12 -172°; C10-N11-C12-C13 -179°; N15-C16-C17-F18 56°; C2 on C3 axial; C4 on C3 equatorial; N6 on C7 axial; N11 on C10 equatorial; N11 on C12 equatorial; C17 on C16 equatorial | 0.0
2: C9-C10-N11-C12 -148°; C10-N11-C12-C13 -70°; N15-C16-C17-F18 -65°; C2 on C3 axial; C4 on C3 equatorial; N6 on C7 axial; N11 on C10 equatorial; N11 on C12 equatorial; C17 on C16 equatorial | 5.5
3: C9-C10-N11-C12 -146°; C10-N11-C12-C13 67°; N15-C16-C17-F18 -65°; C2 on C3 axial; C4 on C3 equatorial; N6 on C7 axial; N11 on C10 equatorial; N11 on C12 equatorial; C17 on C16 equatorial | 10.7
4: C9-C10-N11-C12 91°; C10-N11-C12-C13 -68°; N15-C16-C17-F18 174°; C2 on C3 axial; C4 on C3 equatorial; N6 on C7 axial; N11 on C10 equatorial; N11 on C12 equatorial; C17 on C16 equatorial | 18.3
5: C9-C10-N11-C12 -57°; C10-N11-C12-C13 -65°; N15-C16-C17-F18 -65°; C2 on C3 axial; C4 on C3 equatorial; N6 on C7 axial; N11 on C10 equatorial; N11 on C12 equatorial; C17 on C16 equatorial | 21.2